Calculated tautomeric equilibria (gas phase, 298.15 K, from a machine-learned potential, ±0.4 kcal/mol):

tautomer A: tautomer B | ΔH (A to B) (kcal/mol) | ΔG (A to B) (kcal/mol)
CN1CC(=CO)CC1=O: CN1CC(C=O)CC1=O | -7.7 | -7.5
CN1CC(C=O)C=C1O: CN1CC(C=O)CC1=O | -26.8 | -27.0
CN1CC(=CO)C=C1O: CN1CC(C=O)CC1=O | -31.8 | -32.1
CN1CC(CN)C=C1O: CN1CC(CN)CC1=O | -28.0 | -28.4
CN1CC(Cl)C=C1O: CN1CC(Cl)CC1=O | -24.4 | -24.7
CN1CC(N)C=C1O: CN1CC(N)CC1=O | -26.9 | -27.2
CN1CC(O)C=C1O: CN1CC(O)CC1=O | -25.2 | -25.5
CN1CC(S)C=C1O: CN1CC(S)CC1=O | -26.3 | -26.6